Bond dissociation enthalpies, calculated (gas phase, 298.15 K, some bonds left out, from a machine-learned potential, ±0.02 eV)

CC(C)C1SC1CN

bond: radicals formed; bond dissociation enthalpy (eV)
C-C: CC(C)C1[CH]S1 + [CH2]N; 3.727
C-C: C[CH]C + NCC1[CH]S1; 3.971
C-H: CC(C)[C]1SC1CN + [H]; 4.341
C-H: CC(C)C1S[C]1CN + [H]; 4.351
N-H: CC(C)C1SC1C[NH] + [H]; 4.354
C-H: [CH2]C(C)C1SC1CN + [H]; 4.434

CC(C)N1CCNC1

C-N: C[CH]C + C1CNC[N]1; 3.297
C-C: [CH3] + C[CH]N1CCNC1; 3.564
C-H: CC(C)N1[CH]NCC1 + [H]; 3.915
C-H: C[C](C)N1CCNC1 + [H]; 3.966
C-H: CC(C)N1[CH]CNC1 + [H]; 3.967
N-H: CC(C)N1CC[N]C1 + [H]; 3.971
C-H: CC(C)N1C[CH]NC1 + [H]; 4.045
C-H: [CH2]C(C)N1CCNC1 + [H]; 4.420

CC(C)NC1CS1

C-C: [CH3] + C[CH]NC1CS1; 3.663
C-N: CC(C)[NH] + [CH]1CS1; 3.887
C-H: C[C](C)NC1CS1 + [H]; 4.028
C-H: CC(C)N[C]1CS1 + [H]; 4.232
C-H: [CH2]C(C)NC1CS1 + [H]; 4.425

CC(C)Nc1cnns1

C-N: C[CH]C + [NH]c1cnns1; 3.154
C-C: [CH3] + C[CH]Nc1cnns1; 3.571
N-H: CC(C)[N]c1cnns1 + [H]; 3.689
C-H: C[C](C)Nc1cnns1 + [H]; 4.046
C-H: [CH2]C(C)Nc1cnns1 + [H]; 4.437
C-N: CC(C)[NH] + [c]1cnns1; 4.594
C-H: CC(C)Nc1[c]nns1 + [H]; 5.049